# Computed electron affinities of radicals (isolated molecules, 298.15 K, machine-learned potential, ±2 kJ/mol)

radical,anion,electron affinity (kJ/mol)
[NH]Cc1ccc(CO)cn1,[NH-]Cc1ccc(CO)cn1,115.6
NCc1ccc(C[O])cn1,NCc1ccc(C[O-])cn1,234.2